**Enthalpies of isomers of C13H12N2O, calculated (isolated molecules, 298.15 K, ±0.7 kcal/mol)**

isomer: relative enthalpy (kcal/mol)
C=C[C@@H](C=O)N/C=C/c1ccc(C#N)cc1: 29.7
CC(=O)C/C=C/C=N/c1ccc(C#N)cc1: 17.3
C(=N\COc1ccccc1)/c1ccncc1: 14.9
O=C(Cc1ccncc1)Cc1ccncc1: 0.0